Computed isomers (isolated molecules, 298.15 K, machine-learned potential, ±0.9 kJ/mol):

C7H12ClNO

isomer	ΔH relative to the lowest isomer listed (kJ/mol)
CN(C)/C=C\[C@@H](C=O)CCl	18.0
CN(C)/C=C/[C@@H](C=O)CCl	0.0

C9H14O2S

isomer	ΔH relative to the lowest isomer listed (kJ/mol)
C#CC[C@@H]1CC[C@@H](S(C)(=O)=O)C1	0.0
C#CC[C@@H]1CC[C@H](S(C)(=O)=O)C1	0.2

C2H3FO2

isomer	ΔH relative to the lowest isomer listed (kJ/mol)
O=COCF	32.4
O=C(F)CO	10.5
O=C(O)CF	0.0

C5H13NO2S

isomer	ΔH relative to the lowest isomer listed (kJ/mol)
CN(C)[C@@H](O)[C@@H](O)CS	0.0
CN(C)[C@@H](O)[C@H](O)CS	0.4